Calculated heats of reaction (isolated molecules, 298.15 K, from a machine-learned potential, ±3 kJ/mol)

reaction	reaction enthalpy (kJ/mol)	ΔG (kJ/mol)
CC(C)c1nc(Br)c[nH]1 + Cl (hydrogen chloride) -> CC(C)c1nc(Cl)c[nH]1 + Br (hydrogen bromide)	3.9	3.9
CC(C)c1nc(Br)c[nH]1 + ClCl (chlorine) -> CC(CCl)c1nc(Br)c[nH]1 + Cl (hydrogen chloride)	-123.2	-119.0
CC(C)c1nc(Br)c[nH]1 + O[N+](=O)[O-] (nitric acid) -> CC(C)c1nc(Br)c([N+](=O)[O-])[nH]1 + O (water)	-111.7	-105.0
CC(C)c1nc(Br)c[nH]1 + ClCl (chlorine) -> CC(C)(Cl)c1nc(Br)c[nH]1 + Cl (hydrogen chloride)	-136.9	-131.9
CC(C)c1nc(Br)c[nH]1 + C (methane) -> CCC (propane) + Cc1nc(Br)c[nH]1	17.2	7.5
CC(C)c1nc(Br)c[nH]1 + ClCl (chlorine) -> CC(C)c1nc(Br)c(Cl)[nH]1 + Cl (hydrogen chloride)	-106.5	-104.5
CC(C)c1nc(C#N)c[nH]1 + O (water) -> CC(C)c1nc(C(N)=O)c[nH]1	-94.6	-48.0
CC(C)c1nc(C#N)c[nH]1 + ClCl (chlorine) -> CC(C)(Cl)c1nc(C#N)c[nH]1 + Cl (hydrogen chloride)	-135.6	-130.7
CC(C)c1nc(C#N)c[nH]1 + C (methane) -> C#N (hydrogen cyanide) + Cc1c[nH]c(C(C)C)n1	32.7	29.6
CC(C)c1nc(C#N)c[nH]1 + O[N+](=O)[O-] (nitric acid) -> CC(C)c1nc(C#N)c([N+](=O)[O-])[nH]1 + O (water)	-99.8	-93.7
CC(C)c1nc(C#N)c[nH]1 + C (methane) -> CCC (propane) + Cc1nc(C#N)c[nH]1	16.6	7.2
CC(C)c1nc(C#N)c[nH]1 + ClCl (chlorine) -> CC(C)c1nc(C#N)c(Cl)[nH]1 + Cl (hydrogen chloride)	-103.9	-101.9
CC(C)c1nc(C#N)c[nH]1 + ClCl (chlorine) -> CC(CCl)c1nc(C#N)c[nH]1 + Cl (hydrogen chloride)	-123.6	-119.4
CC(C)c1nc(C(F)(F)F)c[nH]1 + O[N+](=O)[O-] (nitric acid) -> CC(C)c1nc(C(F)(F)F)c([N+](=O)[O-])[nH]1 + O (water)	-95.8	-88.4
CC(C)c1nc(C(F)(F)F)c[nH]1 + C (methane) -> CCC (propane) + Cc1nc(C(F)(F)F)c[nH]1	16.6	6.7
CC(C)c1nc(C(F)(F)F)c[nH]1 + ClCl (chlorine) -> CC(CCl)c1nc(C(F)(F)F)c[nH]1 + Cl (hydrogen chloride)	-122.9	-119.1
CC(C)c1nc(C(F)(F)F)c[nH]1 + ClCl (chlorine) -> CC(C)c1nc(C(F)(F)F)c(Cl)[nH]1 + Cl (hydrogen chloride)	-99.6	-96.9
CC(C)c1nc(C(F)(F)F)c[nH]1 + ClCl (chlorine) -> CC(C)(Cl)c1nc(C(F)(F)F)c[nH]1 + Cl (hydrogen chloride)	-136.2	-131.2
CC(C)c1nc(C(N)=O)c[nH]1 + ClCl (chlorine) -> CC(CCl)c1nc(C(N)=O)c[nH]1 + Cl (hydrogen chloride)	-122.8	-118.8
CC(C)c1nc(C(N)=O)c[nH]1 + O[N+](=O)[O-] (nitric acid) -> CC(C)c1nc(C(N)=O)c([N+](=O)[O-])[nH]1 + O (water)	-88.6	-81.4
CC(C)c1nc(C(N)=O)c[nH]1 + O (water) -> CC(C)c1nc(C(=O)O)c[nH]1 + N (ammonia)	14.0	16.5
CC(C)c1nc(C(N)=O)c[nH]1 + ClCl (chlorine) -> CC(C)c1nc(C(N)=O)c(Cl)[nH]1 + Cl (hydrogen chloride)	-102.1	-100.3
CC(C)c1nc(C(N)=O)c[nH]1 + C (methane) -> CCC (propane) + Cc1nc(C(N)=O)c[nH]1	16.1	6.5
CC(C)c1nc(C(N)=O)c[nH]1 + ClCl (chlorine) -> CC(C)(Cl)c1nc(C(N)=O)c[nH]1 + Cl (hydrogen chloride)	-135.6	-130.7
CC(C)c1nc(C2CC2)c[nH]1 + O[N+](=O)[O-] (nitric acid) -> CC(C)c1nc(C2CC2)c([N+](=O)[O-])[nH]1 + O (water)	-131.5	-124.5
CC(C)c1nc(C2CC2)c[nH]1 + ClCl (chlorine) -> CC(C)(Cl)c1nc(C2CC2)c[nH]1 + Cl (hydrogen chloride)	-138.0	-133.1
CC(C)c1nc(C2CC2)c[nH]1 + [H][H] (hydrogen) -> CC(C)c1c[nH]c(C(C)C)n1	-153.2	-119.6
CC(C)c1nc(C2CC2)c[nH]1 + C (methane) -> CC (ethane) + CCc1nc(C2CC2)c[nH]1	18.4	13.4
CC(C)c1nc(C2CC2)c[nH]1 + [H][H] (hydrogen) -> CCCc1c[nH]c(C(C)C)n1	-147.6	-115.2
CC(C)c1nc(C2CC2)c[nH]1 + ClCl (chlorine) -> CC(C)c1nc(C2CC2)c(Cl)[nH]1 + Cl (hydrogen chloride)	-112.2	-110.6
CC(C)c1nc(C2CC2)c[nH]1 + ClCl (chlorine) -> CC(CCl)c1nc(C2CC2)c[nH]1 + Cl (hydrogen chloride)	-122.6	-118.3
CC(C)c1nc(C2CC2)c[nH]1 + C (methane) -> CCC (propane) + Cc1nc(C2CC2)c[nH]1	25.2	14.9
CC(C)c1nc(C=O)c[nH]1 + CO (methanol) -> COC(O)c1c[nH]c(C(C)C)n1	-34.5	19.0
CC(C)c1nc(C=O)c[nH]1 + [H][H] (hydrogen) -> CC(C)c1nc(CO)c[nH]1	-60.8	-25.9
CC(C)c1nc(C=O)c[nH]1 + ClCl (chlorine) -> CC(C)c1nc(C=O)c(Cl)[nH]1 + Cl (hydrogen chloride)	-103.7	-101.4
CC(C)c1nc(C=O)c[nH]1 + O[N+](=O)[O-] (nitric acid) -> CC(C)c1nc(C=O)c([N+](=O)[O-])[nH]1 + O (water)	-96.9	-91.1
CC(C)c1nc(C=O)c[nH]1 + O (water) -> CC(C)c1nc(C(O)O)c[nH]1	-13.8	33.5
CC(C)c1nc(C=O)c[nH]1 + OO (hydrogen peroxide) -> CC(C)c1nc(C(=O)O)c[nH]1 + O (water)	-366.3	-359.3
CC(C)c1nc(C=O)c[nH]1 + ClCl (chlorine) -> CC(C)(Cl)c1nc(C=O)c[nH]1 + Cl (hydrogen chloride)	-136.2	-131.5
CC(C)c1nc(C=O)c[nH]1 + C#N (hydrogen cyanide) -> CC(C)c1nc(C(O)C#N)c[nH]1	-42.8	3.3